Conformers (computed, isolated molecules, atoms numbered as in the SMILES, hydrogens last, ±0.1 kcal/mol):

CCCc1ncc(OCC=O)c([C@@H](F)c2nnc[nH]2)n1:

| conformer | shape | relative energy (kcal/mol) |
| --- | --- | --- |
| 1 | C1-C2-C3-C4 -62°; C2-C3-C4-N5 113°; C6-C7-O8-C9 0°; C7-O8-C9-C10 171°; O8-C9-C10-O11 -7°; hydrogen bond N19-H···O11 2.04 Å | 0.00 |
| 2 | C1-C2-C3-C4 -63°; C2-C3-C4-N5 -61°; C6-C7-O8-C9 -107°; C7-O8-C9-C10 74°; O8-C9-C10-O11 -3° | 1.26 |
| 3 | C1-C2-C3-C4 65°; C2-C3-C4-N5 78°; C6-C7-O8-C9 0°; C7-O8-C9-C10 -179°; O8-C9-C10-O11 -177° | 1.32 |
| 4 | C1-C2-C3-C4 -61°; C2-C3-C4-N5 113°; C6-C7-O8-C9 -2°; C7-O8-C9-C10 -178°; O8-C9-C10-O11 -177° | 1.62 |
| 5 | C1-C2-C3-C4 -62°; C2-C3-C4-N5 114°; C6-C7-O8-C9 58°; C7-O8-C9-C10 164°; O8-C9-C10-O11 -1° | 2.23 |

CCCc1nn(C(N)=O)nc1Cl:

| conformer | shape | relative energy (kcal/mol) |
| --- | --- | --- |
| 1 | C1-C2-C3-C4 -179°; C2-C3-C4-N5 -95°; N5-N6-C7-N8 -178°; N6-C7-N8-H20 -179° | 0.00 |
| 2 | C1-C2-C3-C4 -65°; C2-C3-C4-N5 101°; N5-N6-C7-N8 180°; N6-C7-N8-H20 -179° | 0.01 |
| 3 | C1-C2-C3-C4 -64°; C2-C3-C4-N5 -79°; N5-N6-C7-N8 -179°; N6-C7-N8-H20 1° | 0.11 |
| 4 | C1-C2-C3-C4 178°; C2-C3-C4-N5 99°; N5-N6-C7-N8 -1°; N6-C7-N8-H20 2° | 0.22 |
| 5 | C1-C2-C3-C4 -64°; C2-C3-C4-N5 101°; N5-N6-C7-N8 0°; N6-C7-N8-H20 1° | 0.22 |

CCCc1nn[nH]n1:

| conformer | shape | relative energy (kcal/mol) |
| --- | --- | --- |
| 1 | C1-C2-C3-C4 64°; C2-C3-C4-N5 72° | 0.00 |
| 2 | C1-C2-C3-C4 -179°; C2-C3-C4-N5 84° | 0.03 |
| 3 | C1-C2-C3-C4 -64°; C2-C3-C4-N5 98° | 0.20 |

CCCc1nncc(F)n1:

| conformer | shape | relative energy (kcal/mol) |
| --- | --- | --- |
| 1 | C1-C2-C3-C4 178°; C2-C3-C4-N5 104° | 0.00 |
| 2 | C1-C2-C3-C4 64°; C2-C3-C4-N5 77° | 0.52 |

CCCc1nnnc2nnn(CO)c12:

| conformer | shape | relative energy (kcal/mol) |
| --- | --- | --- |
| 1 | C1-C2-C3-C4 179°; C2-C3-C4-N5 94°; N10-N11-C12-O13 105°; N11-C12-O13-H24 -71° | 0.00 |
| 2 | C1-C2-C3-C4 -66°; C2-C3-C4-N5 98°; N10-N11-C12-O13 104°; N11-C12-O13-H24 -72° | 0.25 |
| 3 | C1-C2-C3-C4 66°; C2-C3-C4-N5 75°; N10-N11-C12-O13 107°; N11-C12-O13-H24 -71° | 0.41 |
| 4 | C1-C2-C3-C4 -179°; C2-C3-C4-N5 -9°; N10-N11-C12-O13 101°; N11-C12-O13-H24 -72° | 0.71 |

CCCn1cnnc1[N+](=O)[O-]:

| conformer | shape | relative energy (kcal/mol) |
| --- | --- | --- |
| 1 | C1-C2-C3-N4 -60°; C2-C3-N4-C5 102°; N7-C8-N9-O10 168° | 0.00 |
| 2 | C1-C2-C3-N4 -59°; C2-C3-N4-C5 100°; N7-C8-N9-O10 176° | 0.01 |
| 3 | C1-C2-C3-N4 -180°; C2-C3-N4-C5 -98°; N7-C8-N9-O10 -179° | 0.18 |
| 4 | C1-C2-C3-N4 61°; C2-C3-N4-C5 83°; N7-C8-N9-O10 157° | 0.67 |
| 5 | C1-C2-C3-N4 -180°; C2-C3-N4-C5 0°; N7-C8-N9-O10 0° | 1.48 |